**Bond dissociation enthalpies of COCCCCCCN (computed, isolated molecules, 298.15 K, ±0.5 kcal/mol)**

| bond | radicals formed | bond dissociation enthalpy (kcal/mol) |
| --- | --- | --- |
| C-O | [CH3] + NCCCCCC[O] | 83.6 |
| C-O | C[O] + [CH2]CCCCCN | 86.3 |
| C-C | [CH2]OC + [CH2]CCCCN | 86.6 |
| C-C | [CH2]COC + [CH2]CCCN | 89.9 |
| C-C | [CH2]CCOC + [CH2]CCN | 88.9 |
| C-C | [CH2]CCCOC + [CH2]CN | 89.0 |
| C-C | [CH2]CCCCOC + [CH2]N | 81.8 |
| C-N | [CH2]CCCCCOC + [NH2] | 85.3 |
| C-H | [CH2]OCCCCCCN + [H] | 96.1 |
| C-H | CO[CH]CCCCCN + [H] | 95.1 |
| C-H | COC[CH]CCCCN + [H] | 99.7 |
| C-H | COCC[CH]CCCN + [H] | 98.3 |
| C-H | COCCC[CH]CCN + [H] | 97.6 |
| C-H | COCCCC[CH]CN + [H] | 99.3 |
| C-H | COCCCCC[CH]N + [H] | 92.3 |
| N-H | COCCCCCC[NH] + [H] | 99.4 |